Calculated bond lengths and angles (gas phase, atoms numbered as in the SMILES, hydrogens last):

CCCC(=N)C(F)(F)F

{"bond": "C1-C2", "length_angstrom": 1.521}
{"bond": "C2-C3", "length_angstrom": 1.519}
{"bond": "C3-C4", "length_angstrom": 1.499}
{"bond": "C4=N5", "length_angstrom": 1.267}
{"bond": "C4-C6", "length_angstrom": 1.523}
{"bond": "C6-F7", "length_angstrom": 1.337}
{"bond": "C6-F8", "length_angstrom": 1.333}
{"bond": "C6-F9", "length_angstrom": 1.337}
{"bond": "C1-H10", "length_angstrom": 1.090}
{"bond": "C1-H11", "length_angstrom": 1.088}
{"bond": "C1-H12", "length_angstrom": 1.090}
{"bond": "C2-H13", "length_angstrom": 1.090}
{"bond": "C2-H14", "length_angstrom": 1.090}
{"bond": "C3-H15", "length_angstrom": 1.094}
{"bond": "C3-H16", "length_angstrom": 1.094}
{"bond": "N5-H17", "length_angstrom": 1.019}

{"angle": "C1-C2-C3", "value_degrees": 111.4}
{"angle": "C2-C3-C4", "value_degrees": 113.7}
{"angle": "C3-C4-N5", "value_degrees": 122.9}
{"angle": "C3-C4-C6", "value_degrees": 114.9}
{"angle": "N5-C4-C6", "value_degrees": 122.2}
{"angle": "C4-C6-F7", "value_degrees": 111.0}
{"angle": "C4-C6-F8", "value_degrees": 112.3}
{"angle": "C4-C6-F9", "value_degrees": 110.9}
{"angle": "F7-C6-F8", "value_degrees": 107.6}
{"angle": "F7-C6-F9", "value_degrees": 107.4}
{"angle": "F8-C6-F9", "value_degrees": 107.5}

CC(=O)OC[C@](N)(C#N)CCl

{"bond": "C1-C2", "length_angstrom": 1.497}
{"bond": "C2=O3", "length_angstrom": 1.201}
{"bond": "C2-O4", "length_angstrom": 1.355}
{"bond": "O4-C5", "length_angstrom": 1.425}
{"bond": "C5-C6", "length_angstrom": 1.528}
{"bond": "C6-N7", "length_angstrom": 1.451}
{"bond": "C6-C8", "length_angstrom": 1.484}
{"bond": "C8#N9", "length_angstrom": 1.157}
{"bond": "C6-C10", "length_angstrom": 1.525}
{"bond": "C10-Cl11", "length_angstrom": 1.779}
{"bond": "C1-H12", "length_angstrom": 1.088}
{"bond": "C1-H13", "length_angstrom": 1.083}
{"bond": "C1-H14", "length_angstrom": 1.088}
{"bond": "C5-H15", "length_angstrom": 1.089}
{"bond": "C5-H16", "length_angstrom": 1.089}
{"bond": "N7-H17", "length_angstrom": 1.012}
{"bond": "N7-H18", "length_angstrom": 1.013}
{"bond": "C10-H19", "length_angstrom": 1.086}
{"bond": "C10-H20", "length_angstrom": 1.084}

{"angle": "C1-C2-O3", "value_degrees": 126.5}
{"angle": "C1-C2-O4", "value_degrees": 110.8}
{"angle": "O3-C2-O4", "value_degrees": 122.7}
{"angle": "C2-O4-C5", "value_degrees": 114.9}
{"angle": "O4-C5-C6", "value_degrees": 107.7}
{"angle": "C5-C6-N7", "value_degrees": 107.0}
{"angle": "C5-C6-C8", "value_degrees": 108.7}
{"angle": "C5-C6-C10", "value_degrees": 108.9}
{"angle": "N7-C6-C8", "value_degrees": 113.0}
{"angle": "N7-C6-C10", "value_degrees": 109.3}
{"angle": "C8-C6-C10", "value_degrees": 109.8}
{"angle": "C6-C8-N9", "value_degrees": 177.3}
{"angle": "C6-C10-Cl11", "value_degrees": 111.7}

N#C[C@H]1CCC[C@@H](C#N)N1

{"bond": "N1#C2", "length_angstrom": 1.156}
{"bond": "C2-C3", "length_angstrom": 1.467}
{"bond": "C3-C4", "length_angstrom": 1.528}
{"bond": "C4-C5", "length_angstrom": 1.523}
{"bond": "C5-C6", "length_angstrom": 1.524}
{"bond": "C6-C7", "length_angstrom": 1.528}
{"bond": "C7-C8", "length_angstrom": 1.467}
{"bond": "C8#N9", "length_angstrom": 1.156}
{"bond": "C7-N10", "length_angstrom": 1.462}
{"bond": "N10-C3", "length_angstrom": 1.461}
{"bond": "C3-H11", "length_angstrom": 1.101}
{"bond": "C4-H12", "length_angstrom": 1.090}
{"bond": "C4-H13", "length_angstrom": 1.089}
{"bond": "C5-H14", "length_angstrom": 1.089}
{"bond": "C5-H15", "length_angstrom": 1.094}
{"bond": "C6-H16", "length_angstrom": 1.089}
{"bond": "C6-H17", "length_angstrom": 1.090}
{"bond": "C7-H18", "length_angstrom": 1.101}
{"bond": "N10-H19", "length_angstrom": 1.012}

{"angle": "N1-C2-C3", "value_degrees": 179.1}
{"angle": "C2-C3-C4", "value_degrees": 111.0}
{"angle": "C2-C3-N10", "value_degrees": 109.0}
{"angle": "C4-C3-N10", "value_degrees": 109.4}
{"angle": "C3-C4-C5", "value_degrees": 109.6}
{"angle": "C4-C5-C6", "value_degrees": 110.9}
{"angle": "C5-C6-C7", "value_degrees": 109.6}
{"angle": "C6-C7-C8", "value_degrees": 111.0}
{"angle": "C6-C7-N10", "value_degrees": 109.4}
{"angle": "C8-C7-N10", "value_degrees": 109.0}
{"angle": "C7-C8-N9", "value_degrees": 179.0}
{"angle": "C7-N10-C3", "value_degrees": 110.6}

C=C(C)C(=O)/C=C/[C@H](O)CF

{"bond": "C1=C2", "length_angstrom": 1.339}
{"bond": "C2-C3", "length_angstrom": 1.497}
{"bond": "C2-C4", "length_angstrom": 1.491}
{"bond": "C4=O5", "length_angstrom": 1.220}
{"bond": "C4-C6", "length_angstrom": 1.488}
{"bond": "C6=C7", "length_angstrom": 1.334}
{"bond": "C7-C8", "length_angstrom": 1.491}
{"bond": "C8-O9", "length_angstrom": 1.411}
{"bond": "C8-C10", "length_angstrom": 1.514}
{"bond": "C10-F11", "length_angstrom": 1.391}
{"bond": "C1-H12", "length_angstrom": 1.079}
{"bond": "C1-H13", "length_angstrom": 1.081}
{"bond": "C3-H14", "length_angstrom": 1.087}
{"bond": "C3-H15", "length_angstrom": 1.089}
{"bond": "C3-H16", "length_angstrom": 1.089}
{"bond": "C6-H17", "length_angstrom": 1.078}
{"bond": "C7-H18", "length_angstrom": 1.084}
{"bond": "C8-H19", "length_angstrom": 1.097}
{"bond": "O9-H20", "length_angstrom": 0.961}
{"bond": "C10-H21", "length_angstrom": 1.089}
{"bond": "C10-H22", "length_angstrom": 1.089}

{"angle": "C1-C2-C3", "value_degrees": 122.6}
{"angle": "C1-C2-C4", "value_degrees": 122.1}
{"angle": "C3-C2-C4", "value_degrees": 115.2}
{"angle": "C2-C4-O5", "value_degrees": 119.2}
{"angle": "C2-C4-C6", "value_degrees": 119.9}
{"angle": "O5-C4-C6", "value_degrees": 120.9}
{"angle": "C4-C6-C7", "value_degrees": 119.7}
{"angle": "C6-C7-C8", "value_degrees": 124.2}
{"angle": "C7-C8-O9", "value_degrees": 110.1}
{"angle": "C7-C8-C10", "value_degrees": 109.8}
{"angle": "O9-C8-C10", "value_degrees": 110.3}
{"angle": "C8-C10-F11", "value_degrees": 108.2}